Calculated proton affinities (isolated molecules, 298.15 K, machine-learned potential, ±2 kJ/mol)

COC(=O)COC(=O)C(N)C(C)C:

ion formed                    atom  proton affinity (kJ/mol)
COC(=O)COC(=O)C([NH3+])C(C)C  N     947.4
COC(=O)COC(=[OH+])C(N)C(C)C   O     898.3

COC(=O)COC(=O)C(N)C(F)(F)F:

ion formed                       atom  proton affinity (kJ/mol)
COC(=O)COC(=O)C([NH3+])C(F)(F)F  N     889.9
COC(=O)COC(=[OH+])C(N)C(F)(F)F   O     843.6

COC(=O)COC(=O)C(N)C(N)=O:

ion formed                     atom  proton affinity (kJ/mol)
COC(=O)COC(=O)C([NH3+])C(N)=O  N     946.2
COC(=O)COC(=O)C(N)C(N)=[OH+]   O     940.1
COC(=O)COC(=[OH+])C(N)C(N)=O   O     867.1

COC(=O)COC(=O)C(N)C=O:

ion formed                  atom  proton affinity (kJ/mol)
COC(=O)COC(=O)C([NH3+])C=O  N     920.8
C[OH+]C(=O)COC(=O)C(N)C=O   O     809.7

COC(=O)COC(=O)C(N)CN:

ion formed                 atom  proton affinity (kJ/mol)
COC(=O)COC(=O)C(N)C[NH3+]  N     996.0
COC(=O)COC(=O)C([NH3+])CN  N     974.5

COC(=O)COC(=O)C(N)CO:

ion formed                 atom  proton affinity (kJ/mol)
COC(=O)COC(=O)C([NH3+])CO  N     943.8
COC(=O)COC(=O)C(N)C[OH2+]  O     901.4
COC(=O)COC(=[OH+])C(N)CO   O     889.0
COC(=[OH+])COC(=O)C(N)CO   O     869.9